Molecules relaxed and distorted, calculated positions (Å). Atoms in the order of the SMILES, hydrogens last

C=NOC(=O)Cc1ccc(N)cc1

1.186 eV higher:
atom x y z
C1 3.480 -0.494 1.175
N2 2.840 -0.040 0.225
O3 2.706 -0.992 -0.730
C4 1.838 -0.726 -1.864
O5 1.818 -1.602 -2.673
C6 0.976 0.538 -1.793
C7 -0.114 0.323 -0.767
C8 -0.168 1.156 0.324
C9 -1.297 1.062 1.179
C10 -2.328 0.104 0.986
N11 -3.436 0.028 1.853
C12 -2.241 -0.701 -0.210
C13 -1.056 -0.604 -1.013
H14 3.962 -1.405 1.235
H15 3.657 0.282 1.980
H16 1.653 1.353 -1.391
H17 0.767 0.697 -2.792
H18 0.471 1.967 0.491
H19 -1.462 1.692 1.979
H20 -3.682 0.766 2.364
H21 -4.201 -0.413 1.385
H22 -2.924 -1.495 -0.449
H23 -1.006 -1.247 -1.902

Relaxed:
atom x y z
C1 3.477 -0.445 1.226
N2 2.770 -0.040 0.250
O3 2.694 -1.060 -0.719
C4 1.858 -0.775 -1.771
O5 1.792 -1.593 -2.643
C6 1.055 0.500 -1.727
C7 -0.122 0.363 -0.788
C8 -0.258 1.183 0.328
C9 -1.349 1.064 1.177
C10 -2.339 0.112 0.928
N11 -3.409 -0.051 1.812
C12 -2.203 -0.718 -0.186
C13 -1.109 -0.592 -1.029
H14 3.918 -1.434 1.255
H15 3.615 0.258 2.033
H16 1.679 1.335 -1.423
H17 0.712 0.658 -2.748
H18 0.505 1.920 0.541
H19 -1.435 1.710 2.042
H20 -3.646 0.779 2.328
H21 -4.227 -0.462 1.392
H22 -2.957 -1.467 -0.389
H23 -1.021 -1.244 -1.889

CC#CC/C(CN)=N/C

Relaxed:
atom x y z
C1 1.897 2.658 1.877
C2 1.730 1.526 0.969
C3 1.615 0.585 0.222
C4 1.433 -0.555 -0.678
C5 -0.009 -1.013 -0.728
C6 -1.044 0.058 -1.006
N7 -1.704 0.448 0.244
N8 -0.244 -2.246 -0.534
C9 -1.627 -2.705 -0.587
H10 2.572 2.399 2.691
H11 2.309 3.518 1.353
H12 0.943 2.951 2.312
H13 1.747 -0.262 -1.685
H14 2.047 -1.397 -0.367
H15 -1.801 -0.340 -1.682
H16 -0.551 0.894 -1.514
H17 -2.374 1.184 0.062
H18 -1.011 0.831 0.874
H19 -2.327 -1.986 -0.163
H20 -1.699 -3.640 -0.038
H21 -1.902 -2.908 -1.623

8.352 eV higher:
atom x y z
C1 1.885 2.588 1.820
C2 1.642 1.460 0.830
C3 1.620 0.294 0.389
C4 1.473 -0.621 -0.802
C5 0.021 -1.034 -0.906
C6 -1.029 0.098 -0.945
N7 -1.733 0.297 0.238
N8 -0.295 -2.403 -0.346
C9 -1.356 -2.726 -0.643
H10 2.395 2.297 2.504
H11 2.212 3.542 1.290
H12 0.853 2.909 2.180
H13 1.676 -0.104 -1.710
H14 2.102 -1.422 -0.208
H15 -1.723 -0.327 -1.770
H16 -0.570 0.933 -1.584
H17 -2.361 1.321 0.122
H18 -0.905 0.801 0.926
H19 -2.261 -2.035 -0.177
H20 -1.768 -3.570 -0.083
H21 -1.995 -2.794 -1.645

CP(C)/N=C/C=C/C=O

Relaxed:
atom x y z
C1 -0.758 -3.128 0.170
P2 -0.322 -1.956 -1.162
C3 1.505 -1.954 -0.982
N4 -0.834 -0.525 -0.378
C5 -0.132 0.540 -0.319
C6 -0.672 1.749 0.284
C7 0.033 2.886 0.405
C8 -0.564 4.072 1.029
O9 0.018 5.125 1.168
H10 -0.463 -4.132 -0.132
H11 -0.266 -2.871 1.108
H12 -1.837 -3.111 0.314
H13 1.868 -2.951 -1.228
H14 1.812 -1.705 0.035
H15 1.963 -1.256 -1.681
H16 0.891 0.608 -0.702
H17 -1.692 1.690 0.648
H18 1.053 2.973 0.052
H19 -1.604 3.947 1.375

6.058 eV higher:
atom x y z
C1 -0.799 -3.163 0.306
P2 -0.284 -1.871 -1.221
C3 1.670 -1.800 -1.048
N4 -0.968 -0.611 -0.287
C5 -0.111 0.472 -0.169
C6 -0.732 1.750 0.328
C7 0.119 2.705 0.439
C8 -0.566 4.179 1.249
O9 0.188 5.192 1.178
H10 -0.395 -4.272 -0.002
H11 -0.402 -2.812 1.229
H12 -1.931 -3.087 0.277
H13 1.866 -2.859 -1.327
H14 1.667 -1.752 0.019
H15 2.050 -1.393 -1.719
H16 0.929 0.616 -0.736
H17 -1.813 1.648 0.500
H18 0.977 2.950 0.081
H19 -1.496 3.757 1.324

Cc1ccc(CC(=O)OCC#N)cc1

Relaxed:
atom x y z
C1 0.801 3.983 -0.042
C2 0.153 2.635 0.102
C3 -0.768 2.179 -0.839
C4 -1.351 0.923 -0.720
C5 -1.026 0.092 0.350
C6 -1.637 -1.286 0.457
C7 -0.878 -2.242 -0.424
O8 -1.175 -2.567 -1.542
O9 0.249 -2.675 0.191
C10 1.062 -3.500 -0.640
C11 2.244 -3.870 0.138
N12 3.187 -4.178 0.729
C13 -0.105 0.541 1.292
C14 0.475 1.797 1.169
H15 0.151 4.676 -0.573
H16 1.733 3.906 -0.605
H17 1.037 4.411 0.930
H18 -1.040 2.816 -1.671
H19 -2.064 0.586 -1.462
H20 -2.668 -1.279 0.113
H21 -1.598 -1.638 1.485
H22 1.359 -2.959 -1.538
H23 0.519 -4.393 -0.942
H24 0.162 -0.097 2.126
H25 1.183 2.133 1.915

1.646 eV higher:
atom x y z
C1 0.763 3.997 -0.087
C2 0.190 2.675 0.153
C3 -0.774 2.107 -0.839
C4 -1.327 0.946 -0.807
C5 -1.012 0.110 0.342
C6 -1.641 -1.327 0.516
C7 -0.829 -2.316 -0.389
O8 -1.115 -2.552 -1.507
O9 0.198 -2.752 0.181
C10 1.023 -3.479 -0.654
C11 2.249 -3.891 0.171
N12 3.164 -4.166 0.780
C13 -0.178 0.538 1.240
C14 0.459 1.813 1.156
H15 0.108 4.662 -0.550
H16 1.761 3.928 -0.637
H17 1.023 4.423 0.873
H18 -0.961 2.779 -1.643
H19 -2.079 0.590 -1.457
H20 -2.629 -1.257 0.058
H21 -1.607 -1.705 1.507
H22 1.395 -2.917 -1.539
H23 0.487 -4.388 -0.942
H24 0.202 -0.145 2.131
H25 1.194 2.099 1.933

CC(=O)/C=C/C=C\C(C)(C)C

Relaxed:
atom x y z
C1 2.517 -1.031 2.521
C2 3.277 0.039 1.775
O3 4.418 0.330 2.083
C4 2.619 0.739 0.656
C5 1.368 0.486 0.233
C6 0.757 1.197 -0.874
C7 -0.478 1.025 -1.378
C8 -1.569 0.066 -0.945
C9 -1.119 -1.391 -1.098
C10 -2.780 0.287 -1.855
C11 -2.003 0.339 0.499
H12 1.607 -0.621 2.960
H13 3.154 -1.426 3.305
H14 2.227 -1.836 1.847
H15 3.225 1.498 0.174
H16 0.792 -0.277 0.737
H17 1.386 1.948 -1.339
H18 -0.737 1.665 -2.216
H19 -0.824 -1.594 -2.128
H20 -0.273 -1.629 -0.456
H21 -1.940 -2.061 -0.840
H22 -3.144 1.312 -1.774
H23 -2.522 0.099 -2.897
H24 -3.592 -0.385 -1.578
H25 -2.339 1.369 0.610
H26 -2.831 -0.320 0.768
H27 -1.197 0.172 1.210

0.214 eV higher:
atom x y z
C1 2.523 -1.020 2.531
C2 3.294 0.000 1.782
O3 4.413 0.329 2.102
C4 2.609 0.733 0.660
C5 1.376 0.517 0.249
C6 0.769 1.192 -0.881
C7 -0.460 1.006 -1.377
C8 -1.553 0.076 -0.930
C9 -1.122 -1.402 -1.090
C10 -2.790 0.290 -1.863
C11 -2.028 0.361 0.538
H12 1.621 -0.622 2.952
H13 3.144 -1.420 3.342
H14 2.211 -1.819 1.861
H15 3.231 1.487 0.167
H16 0.815 -0.255 0.740
H17 1.379 1.922 -1.369
H18 -0.724 1.667 -2.212
H19 -0.799 -1.588 -2.118
H20 -0.269 -1.642 -0.444
H21 -1.963 -2.081 -0.841
H22 -3.155 1.290 -1.775
H23 -2.544 0.116 -2.907
H24 -3.557 -0.376 -1.579
H25 -2.354 1.389 0.599
H26 -2.810 -0.340 0.755
H27 -1.169 0.184 1.207

N#Cc1ccc(C(=O)CCC(=O)Cl)cc1

Relaxed:
atom x y z
N1 1.782 -5.557 0.866
C2 1.382 -4.476 0.755
C3 0.888 -3.135 0.620
C4 0.814 -2.550 -0.645
C5 0.335 -1.254 -0.771
C6 -0.070 -0.539 0.357
C7 -0.600 0.856 0.267
O8 -0.985 1.434 1.262
C9 -0.663 1.525 -1.091
C10 -1.101 2.971 -0.971
C11 -0.040 3.808 -0.313
O12 1.070 3.480 -0.061
Cl13 -0.606 5.459 0.038
C14 0.009 -1.133 1.617
C15 0.486 -2.425 1.755
H16 1.129 -3.110 -1.513
H17 0.283 -0.808 -1.753
H18 0.315 1.457 -1.569
H19 -1.365 0.970 -1.717
H20 -2.014 3.068 -0.389
H21 -1.292 3.412 -1.950
H22 -0.309 -0.563 2.478
H23 0.553 -2.890 2.727

7.717 eV higher:
atom x y z
N1 1.721 -5.576 0.841
C2 1.408 -4.366 0.746
C3 0.899 -3.210 0.753
C4 0.763 -2.512 -0.671
C5 0.416 -1.296 -0.808
C6 -0.027 -0.642 0.361
C7 -0.496 1.033 0.279
O8 -0.965 1.531 1.215
C9 -0.624 1.568 -1.198
C10 -1.014 2.937 -0.742
C11 -0.063 3.816 -0.312
O12 0.974 3.398 -0.247
Cl13 -0.574 5.573 0.124
C14 0.004 -1.154 1.430
C15 0.448 -2.561 1.797
H16 1.076 -3.112 -1.484
H17 0.401 -0.840 -1.818
H18 0.257 1.381 -1.443
H19 -1.455 0.888 -1.721
H20 -2.032 3.095 -0.429
H21 -1.328 3.433 -1.915
H22 -0.287 -0.683 2.488
H23 0.559 -2.799 2.769